Enthalpies of isomers (computed, gas phase, 298.15 K)

C15H18 (±1 kJ/mol):

isomer: relative enthalpy (kJ/mol)
- C=CC/C=C/[C@H]1C[C@H]1c1ccc(C)cc1: 0
- C=CC/C=C/[C@H]1C[C@@H]1c1ccc(C)cc1: 0
- C=CC/C=C\[C@H]1C[C@@H]1c1ccc(C)cc1: 1
- C=CC/C=C\[C@H]1C[C@H]1c1ccc(C)cc1: 4

C8H10NO4PS (±3 kJ/mol):

- COC(=O)C(=O)[C@]1(C#N)S[C@]1(O)P(C)C: 0
- CS(=O)(=O)C[P@H]c1ccc([N+](=O)[O-])cc1: 173

C18H30N2O3S (±1.4 kJ/mol):

- COC(=O)[C@]1(C(=O)N[C@H]2CCCCNC2)C[C@@H]2C[C@H](SC)C[C@@H]2C1: 0
- COC(=O)[C@]1(C(=O)N[C@H]2CCCCNC2)C[C@@H]2C[C@@H](SC)C[C@@H]2C1: 15
- COC(=O)[C@@]1(C(=O)N[C@H]2CCCCNC2)C[C@H]2C[C@H](SC)C[C@@H]2C1: 26
- COC(=O)[C@@]1(C(=O)N[C@H]2CCCCNC2)C[C@@H]2C[C@H](SC)C[C@H]2C1: 30

C6H9NO4 (±2 kJ/mol):

- CC(=O)CC(=O)[C@H](O)C(N)=O: 0
- COC(=O)[C@H]1COC(=O)[C@@H]1N: 24
- COCC(=O)C(=O)CC(N)=O: 103
- C=C(CO)CO/C=C/[N+](=O)[O-]: 488
- C#CCCOCOC[N+](=O)[O-]: 558

C9H7BrN2 (±2 kJ/mol):

- Nc1ccc2ccc(Br)nc2c1: 0
- C=Cc1nc2ccc(Br)cc2[nH]1: 46
- C=Cc1cccc2nc(Br)[nH]c12: 63
- C=Cc1ccc2nc(Br)[nH]c2c1: 65
- N#Cc1ccc(CC(=N)Br)cc1: 71
- N#Cc1ccc(C/N=C\Br)cc1: 108

C7H9NO2 (±1.9 kJ/mol):

- CCc1ccc(C(=O)O)[nH]1: 0
- CC(=O)Cc1[nH]ccc1O: 105
- C=CN1C[C@H](C=O)CC1=O: 110
- COC(=O)N1C=CC=CC1: 124
- CC/C=C/C(=O)OCC#N: 140
- C=C(/C=C/C=O)NC(C)=O: 141
- CC#CCC(=N)OC(C)=O: 215
- CC(C)c1cc(C=O)on1: 225
- CC#CC(O)(O)CCC#N: 238
- NC(=O)[C@H]1C=C([C@@H]2CO2)C1: 277
- C#C[C@H](N)C(=O)OCC=C: 309
- COOCc1ccncc1: 385

C5H8ClNO (±0.8 kJ/mol):

- CC(=O)N/C=C\CCl: 0
- CC(=O)N/C=C/CCl: 1

C7H7F3O5 (±3 kJ/mol):

- O=C(O)C[C@H]1COC(=O)[C@@H]1OC(F)(F)F: 0
- CC(=O)O[C@H]1COC(=O)[C@@H]1OC(F)(F)F: 40
- CC(=O)O[C@H](O)/C=C/C(=O)OC(F)(F)F: 44
- COC(=O)[C@H]1COC(=O)[C@@H]1OC(F)(F)F: 51
- O=C(O)CC(=O)/C=C/[C@H](O)OC(F)(F)F: 76
- COC(=O)/C=C/C(=O)OCOC(F)(F)F: 89